# Bonds broken and formed (computed, gas phase, 298.15 K, bond dissociation enthalpies in kcal/mol, machine-learned potential, ±0.5 kcal/mol)

FC(F)(F)C1CNCCO1 + O → OC1CNCCO1 + FC(F)F
Broken: C-C in FC(F)(F)C1CNCCO1 96.5, O-H in O 118.6
Formed: C-O in OC1CNCCO1 100.8, C-H in FC(F)F 106.6
ΔH = 215.1 - 207.4 = 7.7 kcal/mol

C#Cc1c[nH]c(C(N)=O)n1 + O → C#Cc1c[nH]c(C(=O)O)n1 + N
Broken: C-N in C#Cc1c[nH]c(C(N)=O)n1 106.3, O-H in O 118.6
Formed: C-O in C#Cc1c[nH]c(C(=O)O)n1 112.6, N-H in N 107.2
ΔH = 224.9 - 219.8 = 5.1 kcal/mol